# Bond strengths (calculated, isolated molecules, 298.15 K, machine-learned potential, ±2 kJ/mol)

## CC(N)C(=O)NCF

| bond | radicals formed | bond dissociation enthalpy (kJ/mol) |
| --- | --- | --- |
| C-C | [CH3] (methyl radical) + N[CH]C(=O)NCF | 306.7 |
| C-N | C[CH]C(=O)NCF + [NH2] (amino radical) | 343.8 |
| C-C | C[CH]N + O=[C]NCF | 349.9 |
| C-N | CC(N)[C]=O + [NH]CF | 406.4 |
| C-N | CC(N)C([NH])=O + [CH2]F | 431.5 |
| C-F | [CH2]NC(=O)C(C)N + [F] (fluorine atom) | 455.5 |
| C-H | [CH2]C(N)C(=O)NCF + [H] (hydrogen atom) | 428.0 |
| C-H | C[C](N)C(=O)NCF + [H] (hydrogen atom) | 343.1 |
| N-H | CC([NH])C(=O)NCF + [H] (hydrogen atom) | 421.4 |
| N-H | CC(N)C(=O)[N]CF + [H] (hydrogen atom) | 467.4 |
| C-H | CC(N)C(=O)N[CH]F + [H] (hydrogen atom) | 412.5 |

## O=Cc1ccc2c(CO)c[nH]c2c1

| bond | radicals formed | bond dissociation enthalpy (kJ/mol) |
| --- | --- | --- |
| C-C | [CH]=O (formyl radical) + OCc1c[nH]c2c[c]ccc12 | 421.5 |
| C-C | O=Cc1ccc2[c]c[nH]c2c1 + [CH2]O | 448.4 |
| C-O | [CH2]c1c[nH]c2cc(C=O)ccc12 + [OH] (hydroxyl radical) | 341.9 |
| C-H | O=[C]c1ccc2c(CO)c[nH]c2c1 + [H] (hydrogen atom) | 381.0 |
| C-H | O=Cc1[c]cc2c(CO)c[nH]c2c1 + [H] (hydrogen atom) | 475.9 |
| C-H | O=Cc1c[c]c2c(CO)c[nH]c2c1 + [H] (hydrogen atom) | 477.5 |
| C-H | O=Cc1ccc2c([CH]O)c[nH]c2c1 + [H] (hydrogen atom) | 356.2 |
| O-H | [O]Cc1c[nH]c2cc(C=O)ccc12 + [H] (hydrogen atom) | 442.7 |
| C-H | O=Cc1ccc2c(CO)[c][nH]c2c1 + [H] (hydrogen atom) | 498.9 |
| N-H | O=Cc1ccc2c(c1)[N]C=C2CO + [H] (hydrogen atom) | 390.0 |
| C-H | O=Cc1[c]c2[nH]cc(CO)c2cc1 + [H] (hydrogen atom) | 483.1 |

## Cc1nnn[nH]1

| bond | radicals formed | bond dissociation enthalpy (kJ/mol) |
| --- | --- | --- |
| C-C | [CH3] (methyl radical) + [c]1nnn[nH]1 | 482.1 |
| C-H | [CH2]c1nnn[nH]1 + [H] (hydrogen atom) | 393.3 |
| N-H | CC1=NN=N[N]1 + [H] (hydrogen atom) | 451.2 |

## O=C(O)CCC(C(=O)O)c1ccco1

| bond | radicals formed | bond dissociation enthalpy (kJ/mol) |
| --- | --- | --- |
| C-O | O=[C]CCC(C(=O)O)c1ccco1 + [OH] (hydroxyl radical) | 459.4 |
| C-C | O=[C]O + [CH2]CC(C(=O)O)c1ccco1 | 392.1 |
| C-C | [CH2]C(=O)O + [CH2]C(C(=O)O)c1ccco1 | 369.7 |
| C-C | [CH2]CC(=O)O + O=C(O)[CH]c1ccco1 | 286.9 |
| C-C | O=C(O)CC[CH]c1ccco1 + O=[C]O | 316.1 |
| C-O | O=[C]C(CCC(=O)O)c1ccco1 + [OH] (hydroxyl radical) | 457.8 |
| C-C | O=C(O)[CH]CCC(=O)O + [c]1ccco1 | 434.8 |
| O-H | [O]C(=O)CCC(C(=O)O)c1ccco1 + [H] (hydrogen atom) | 460.8 |
| C-H | O=C(O)[CH]CC(C(=O)O)c1ccco1 + [H] (hydrogen atom) | 394.7 |
| C-H | O=C(O)C[CH]C(C(=O)O)c1ccco1 + [H] (hydrogen atom) | 423.7 |
| C-H | O=C(O)CC[C](C(=O)O)c1ccco1 + [H] (hydrogen atom) | 327.8 |
| O-H | [O]C(=O)C(CCC(=O)O)c1ccco1 + [H] (hydrogen atom) | 460.8 |
| C-H | O=C(O)CCC(C(=O)O)c1[c]cco1 + [H] (hydrogen atom) | 503.9 |
| C-H | O=C(O)CCC(C(=O)O)c1c[c]co1 + [H] (hydrogen atom) | 501.9 |
| C-H | O=C(O)CCC(C(=O)O)c1cc[c]o1 + [H] (hydrogen atom) | 501.9 |

## CC(=O)CCC(C)CN

| bond | radicals formed | bond dissociation enthalpy (kJ/mol) |
| --- | --- | --- |
| C-C | [CH3] (methyl radical) + CC(CN)CC[C]=O | 356.4 |
| C-C | C[C]=O (acetyl radical) + [CH2]CC(C)CN | 353.6 |
| C-C | [CH2]C(C)=O + [CH2]C(C)CN | 353.8 |
| C-C | [CH2]CC(C)=O + C[CH]CN | 371.7 |
| C-C | CC(=O)CC[CH]CN + [CH3] (methyl radical) | 371.2 |
| C-C | C[CH]CCC(C)=O + [CH2]N | 341.1 |
| C-N | [CH2]C(C)CCC(C)=O + [NH2] (amino radical) | 361.7 |
| C-H | [CH2]C(=O)CCC(C)CN + [H] (hydrogen atom) | 403.4 |
| C-H | CC(=O)[CH]CC(C)CN + [H] (hydrogen atom) | 385.0 |
| C-H | CC(=O)C[CH]C(C)CN + [H] (hydrogen atom) | 415.1 |
| C-H | C[C](CN)CCC(C)=O + [H] (hydrogen atom) | 406.8 |
| C-H | [CH2]C(CN)CCC(C)=O + [H] (hydrogen atom) | 423.2 |
| C-H | CC(=O)CCC(C)[CH]N + [H] (hydrogen atom) | 389.6 |
| N-H | CC(=O)CCC(C)C[NH] + [H] (hydrogen atom) | 416.8 |

## CSCC(C)C(C)(C)C

| bond | radicals formed | bond dissociation enthalpy (kJ/mol) |
| --- | --- | --- |
| C-S | [CH3] (methyl radical) + CC(C[S])C(C)(C)C | 306.2 |
| C-S | C[S] + [CH2]C(C)C(C)(C)C | 302.9 |
| C-C | [CH2]SC + C[CH]C(C)(C)C | 329.8 |
| C-C | CSC[CH]C(C)(C)C + [CH3] (methyl radical) | 356.2 |
| C-C | C[CH]CSC + C[C](C)C (tert-butyl radical) | 339.9 |
| C-C | CSCC(C)[C](C)C + [CH3] (methyl radical) | 358.0 |
| C-H | [CH2]SCC(C)C(C)(C)C + [H] (hydrogen atom) | 389.7 |
| C-H | CS[CH]C(C)C(C)(C)C + [H] (hydrogen atom) | 383.5 |
| C-H | CSC[C](C)C(C)(C)C + [H] (hydrogen atom) | 396.5 |
| C-H | [CH2]C(CSC)C(C)(C)C + [H] (hydrogen atom) | 424.0 |
| C-H | [CH2]C(C)(C)C(C)CSC + [H] (hydrogen atom) | 425.7 |

## CC(=O)C(=O)Cc1ccncc1

| bond | radicals formed | bond dissociation enthalpy (kJ/mol) |
| --- | --- | --- |
| C-C | [CH3] (methyl radical) + O=[C]C(=O)Cc1ccncc1 | 356.9 |
| C-C | C[C]=O (acetyl radical) + O=[C]Cc1ccncc1 | 310.7 |
| C-C | CC(=O)[C]=O + [CH2]c1ccncc1 | 302.2 |
| C-C | [CH2]C(=O)C(C)=O + [c]1ccncc1 | 397.4 |
| C-H | [CH2]C(=O)C(=O)Cc1ccncc1 + [H] (hydrogen atom) | 398.2 |
| C-H | CC(=O)C(=O)[CH]c1ccncc1 + [H] (hydrogen atom) | 352.0 |
| C-H | CC(=O)C(=O)Cc1[c]cncc1 + [H] (hydrogen atom) | 475.5 |
| C-H | CC(=O)C(=O)Cc1c[c]ncc1 + [H] (hydrogen atom) | 449.7 |

## C=C=C[Si](C)(C)C

| bond | radicals formed | bond dissociation enthalpy (kJ/mol) |
| --- | --- | --- |
| C-Si | [CH]=C=C + C[Si](C)C | 354.4 |
| C-Si | C=C=C[Si](C)C + [CH3] (methyl radical) | 382.7 |
| C-H | [CH]=C=C[Si](C)(C)C + [H] (hydrogen atom) | 381.3 |
| C-H | C=C=[C][Si](C)(C)C + [H] (hydrogen atom) | 348.6 |
| C-H | [CH2][Si](C)(C)C=C=C + [H] (hydrogen atom) | 425.3 |